# Bond strengths of N#CC(N)(CC1CC1)c1ccncc1 (computed, gas phase, 298.15 K, ±0.6 kcal/mol)

bond	radicals formed	bond dissociation enthalpy (kcal/mol)
C-C	[C]#N + N[C](CC1CC1)c1ccncc1	100.0
C-N	N#C[C](CC1CC1)c1ccncc1 + [NH2]	69.9
C-C	N#C[C](N)c1ccncc1 + [CH2]C1CC1	64.3
C-C	[CH2]C(N)(C#N)c1ccncc1 + [CH]1CC1	101.6
C-C	N#C[C](N)CC1CC1 + [c]1ccncc1	85.5
N-H	N#CC([NH])(CC1CC1)c1ccncc1 + [H]	103.6
C-H	N#CC(N)([CH]C1CC1)c1ccncc1 + [H]	98.1
C-H	N#CC(N)(C[C]1CC1)c1ccncc1 + [H]	106.3
C-H	N#CC(N)(CC1[CH]C1)c1ccncc1 + [H]	109.0
C-H	N#CC(N)(CC1CC1)c1[c]cncc1 + [H]	114.0
C-H	N#CC(N)(CC1CC1)c1c[c]ncc1 + [H]	107.6